## Bond lengths and angles, calculated (isolated molecules, atoms numbered as in the SMILES, hydrogens last)

### CS/C=C/CO

bond: length (Å)
- C1-S2: 1.802
- S2-C3: 1.747
- C3=C4: 1.336
- C4-C5: 1.493
- C5-O6: 1.422

angle: value (degrees)
- C1-S2-C3: 99.6
- S2-C3-C4: 123.5
- C3-C4-C5: 122.5
- C4-C5-O6: 112.0

### CS/C=C\CO

bond: length (Å)
- C1-S2: 1.802
- S2-C3: 1.751
- C3=C4: 1.338
- C4-C5: 1.493
- C5-O6: 1.422

angle: value (degrees)
- C1-S2-C3: 99.2
- S2-C3-C4: 124.7
- C3-C4-C5: 125.3
- C4-C5-O6: 111.6

### CS/C=C/Cc1ccccc1

bond: length (Å)
- C1-S2: 1.802
- S2-C3: 1.751
- C3=C4: 1.335
- C4-C5: 1.506
- C5-C6: 1.502
- C6:C7: 1.394
- C7:C8: 1.390
- C8:C9: 1.391
- C9:C10: 1.391
- C10:C11: 1.391
- C11:C6: 1.394

angle: value (degrees)
- C1-S2-C3: 99.4
- S2-C3-C4: 122.8
- C3-C4-C5: 124.8
- C4-C5-C6: 114.2
- C5-C6-C7: 120.8
- C5-C6-C11: 120.5
- C7-C6-C11: 118.7
- C6-C7-C8: 120.8
- C7-C8-C9: 120.1
- C8-C9-C10: 119.6
- C9-C10-C11: 120.1
- C10-C11-C6: 120.8

### CS/C=C\Cc1ccccc1

bond: length (Å)
- C1-S2: 1.802
- S2-C3: 1.752
- C3=C4: 1.337
- C4-C5: 1.499
- C5-C6: 1.511
- C6:C7: 1.392
- C7:C8: 1.392
- C8:C9: 1.389
- C9:C10: 1.392
- C10:C11: 1.389
- C11:C6: 1.396

angle: value (degrees)
- C1-S2-C3: 99.2
- S2-C3-C4: 124.4
- C3-C4-C5: 125.4
- C4-C5-C6: 112.0
- C5-C6-C7: 121.1
- C5-C6-C11: 120.2
- C7-C6-C11: 118.7
- C6-C7-C8: 120.8
- C7-C8-C9: 120.1
- C8-C9-C10: 119.6
- C9-C10-C11: 120.2
- C10-C11-C6: 120.6

### CS/C=C\Cl

bond: length (Å)
- C1-S2: 1.803
- S2-C3: 1.740
- C3=C4: 1.333
- C4-Cl5: 1.721

angle: value (degrees)
- C1-S2-C3: 98.9
- S2-C3-C4: 124.3
- C3-C4-Cl5: 121.9

### CS/C=C/N

bond: length (Å)
- C1-S2: 1.807
- S2-C3: 1.751
- C3=C4: 1.341
- C4-N5: 1.386

angle: value (degrees)
- C1-S2-C3: 100.7
- S2-C3-C4: 120.9
- C3-C4-N5: 125.6